Conformers (calculated, gas phase, atoms numbered as in the SMILES, hydrogens last, from a machine-learned potential, ±0.004 eV)

Cc1cc(C(N)=O)ccc1C(=O)C[C@@H]1CNC[C@H]([C@@H](N)F)[C@@H]1N:

| conformer | shape | ΔE (eV) |
| --- | --- | --- |
| 1 | C3-C4-C5-N6 -20°; C4-C5-N6-H28 -21°; C9-C10-C11-O12 -161°; C10-C11-C13-C14 169°; C11-C13-C14-C15 -72°; C13 on C14 equatorial; C19 on C18 equatorial; N23 on C22 axial | 0.000 |
| 2 | C3-C4-C5-N6 161°; C4-C5-N6-H28 -21°; C9-C10-C11-O12 -161°; C10-C11-C13-C14 169°; C11-C13-C14-C15 -72°; C13 on C14 equatorial; C19 on C18 equatorial; N23 on C22 axial | 0.056 |
| 3 | C3-C4-C5-N6 19°; C4-C5-N6-H28 21°; C9-C10-C11-O12 152°; C10-C11-C13-C14 -158°; C11-C13-C14-C15 -178°; C13 on C14 equatorial; C19 on C18 equatorial; N23 on C22 axial | 0.069 |
| 4 | C3-C4-C5-N6 19°; C4-C5-N6-H28 21°; C9-C10-C11-O12 152°; C10-C11-C13-C14 -179°; C11-C13-C14-C15 -77°; C13 on C14 equatorial; C19 on C18 equatorial; N23 on C22 axial | 0.080 |
| 5 | C3-C4-C5-N6 161°; C4-C5-N6-H28 -173°; C9-C10-C11-O12 41°; C10-C11-C13-C14 130°; C11-C13-C14-C15 -68°; C13 on C14 equatorial; C19 on C18 equatorial; N23 on C22 axial; hydrogen bond N23-H···N20 2.20 Å | 0.103 |

Cc1cc([C@@H](O)[C@@H](C)c2cnncn2)sc1C#N:

| conformer | shape | ΔE (eV) |
| --- | --- | --- |
| 1 | C3-C4-C5-O6 4°; C4-C5-O6-H24 79°; C4-C5-C7-C8 180°; C5-C7-C9-C10 130°; hydrogen bond O6-H···N14 2.01 Å | 0.000 |
| 2 | C3-C4-C5-O6 -1°; C4-C5-O6-H24 81°; C4-C5-C7-C8 180°; C5-C7-C9-C10 126°; hydrogen bond O6-H···N14 2.01 Å | 0.000 |
| 3 | C3-C4-C5-O6 -167°; C4-C5-O6-H24 76°; C4-C5-C7-C8 -180°; C5-C7-C9-C10 137°; hydrogen bond O6-H···N14 2.02 Å | 0.006 |
| 4 | C3-C4-C5-O6 156°; C4-C5-O6-H24 -64°; C4-C5-C7-C8 -64°; C5-C7-C9-C10 -113° | 0.087 |

Cc1cc([C@@H](O)[C@H](C)c2cnncn2)sc1C#N:

| conformer | shape | ΔE (eV) |
| --- | --- | --- |
| 1 | C3-C4-C5-O6 0°; C4-C5-O6-H24 180°; C4-C5-C7-C8 -66°; C5-C7-C9-C10 -147°; hydrogen bond O6-H···N14 2.02 Å | 0.000 |
| 2 | C3-C4-C5-O6 141°; C4-C5-O6-H24 -57°; C4-C5-C7-C8 176°; C5-C7-C9-C10 -110° | 0.018 |
| 3 | C3-C4-C5-O6 -33°; C4-C5-O6-H24 89°; C4-C5-C7-C8 72°; C5-C7-C9-C10 116°; hydrogen bond O6-H···N14 1.99 Å | 0.058 |
| 4 | C3-C4-C5-O6 -40°; C4-C5-O6-H24 -57°; C4-C5-C7-C8 178°; C5-C7-C9-C10 -115° | 0.061 |
| 5 | C3-C4-C5-O6 151°; C4-C5-O6-H24 -54°; C4-C5-C7-C8 69°; C5-C7-C9-C10 -77° | 0.086 |

Cc1cc([C@@H](O)c2c(S)cccc2OCS(N)(=O)=O)n[nH]1:

| conformer | shape | ΔE (eV) |
| --- | --- | --- |
| 1 | C3-C4-C5-O6 34°; C4-C5-O6-H27 62°; C4-C5-C7-C8 117°; C7-C8-S9-H28 60°; C12-C13-O14-C15 -21°; hydrogen bond N17-H···N20 1.93 Å | 0.000 |
| 2 | C3-C4-C5-O6 -44°; C4-C5-O6-H27 33°; C4-C5-C7-C8 105°; C7-C8-S9-H28 163°; C12-C13-O14-C15 43°; hydrogen bond O6-H···O19 2.14 Å; hydrogen bond N17-H···O6 1.95 Å | 0.100 |
| 3 | C3-C4-C5-O6 -167°; C4-C5-O6-H27 -22°; C4-C5-C7-C8 118°; C7-C8-S9-H28 176°; C12-C13-O14-C15 25°; hydrogen bond O6-H···N20 2.05 Å; hydrogen bond N17-H···O6 2.01 Å | 0.121 |
| 4 | C3-C4-C5-O6 178°; C4-C5-O6-H27 -22°; C4-C5-C7-C8 123°; C7-C8-S9-H28 53°; C12-C13-O14-C15 -69°; hydrogen bond O6-H···N20 2.20 Å; hydrogen bond N17-H···N20 2.05 Å | 0.129 |
| 5 | C3-C4-C5-O6 -5°; C4-C5-O6-H27 69°; C4-C5-C7-C8 96°; C7-C8-S9-H28 -49°; C12-C13-O14-C15 -78° | 0.157 |

Cc1cc([C@@H](O)c2cnc(C(=O)[C@@H](O)C=O)o2)n[nH]1:

| conformer | shape | ΔE (eV) |
| --- | --- | --- |
| 1 | C3-C4-C5-O6 -177°; C4-C5-O6-H25 -2°; C4-C5-C7-C8 -116°; N9-C10-C11-O12 -180°; C10-C11-C13-O14 165°; hydrogen bond O6-H···N18 2.02 Å; hydrogen bond O14-H···O16 2.06 Å | 0.000 |
| 2 | C3-C4-C5-O6 -178°; C4-C5-O6-H25 -1°; C4-C5-C7-C8 -115°; N9-C10-C11-O12 -179°; C10-C11-C13-O14 164°; hydrogen bond O6-H···N18 2.02 Å; hydrogen bond O14-H···O16 2.06 Å | 0.001 |
| 3 | C3-C4-C5-O6 -178°; C4-C5-O6-H25 -2°; C4-C5-C7-C8 -116°; N9-C10-C11-O12 168°; C10-C11-C13-O14 163°; hydrogen bond O6-H···N18 2.02 Å; hydrogen bond O14-H···O12 2.08 Å | 0.017 |
| 4 | C3-C4-C5-O6 -176°; C4-C5-O6-H25 2°; C4-C5-C7-C8 125°; N9-C10-C11-O12 169°; C10-C11-C13-O14 165°; hydrogen bond O6-H···N18 2.03 Å; hydrogen bond O14-H···O12 2.07 Å | 0.056 |
| 5 | C3-C4-C5-O6 -178°; C4-C5-O6-H25 5°; C4-C5-C7-C8 123°; N9-C10-C11-O12 168°; C10-C11-C13-O14 -41°; hydrogen bond O6-H···N18 2.04 Å; hydrogen bond O14-H···N9 2.24 Å | 0.098 |

Cc1cc(C)c(B(O)O)c(/C=C/c2cncnc2)c1:

| conformer | shape | ΔE (eV) |
| --- | --- | --- |
| 1 | C4-C6-B7-O8 105°; C6-B7-O8-H27 -179°; C6-B7-O9-H28 -2°; C6-C10-C11-C12 -31°; C11-C12-C13-C14 159° | 0.000 |
| 2 | C4-C6-B7-O8 54°; C6-B7-O8-H27 -178°; C6-B7-O9-H28 -180°; C6-C10-C11-C12 155°; C11-C12-C13-C14 163° | 0.089 |
| 3 | C4-C6-B7-O8 133°; C6-B7-O8-H27 179°; C6-B7-O9-H28 178°; C6-C10-C11-C12 155°; C11-C12-C13-C14 -18° | 0.107 |
| 4 | C4-C6-B7-O8 70°; C6-B7-O8-H27 -176°; C6-B7-O9-H28 -179°; C6-C10-C11-C12 36°; C11-C12-C13-C14 22° | 0.121 |
| 5 | C4-C6-B7-O8 71°; C6-B7-O8-H27 -175°; C6-B7-O9-H28 -179°; C6-C10-C11-C12 36°; C11-C12-C13-C14 9° | 0.124 |